Conformers, computed (isolated molecules, atoms numbered as in the SMILES, hydrogens last, machine-learned potential, ±0.4 kJ/mol):

O=S(=O)(N[C@H]1C[C@H]2CCSCC[C@@]2(/C=N\O)S1)c1ccnnc1

| conformer | shape | ΔE (kJ/mol) |
| --- | --- | --- |
| 1 | O1-S2-N4-C5 147°; S2-N4-C5-C6 79°; C12-C13-C14-N15 59°; C14-N15-O16-H38 175°; O1-S2-C18-C19 -138° | 0.0 |
| 2 | O1-S2-N4-C5 -49°; S2-N4-C5-C6 156°; C12-C13-C14-N15 62°; C14-N15-O16-H38 175°; O1-S2-C18-C19 13° | 0.2 |
| 3 | O1-S2-N4-C5 148°; S2-N4-C5-C6 84°; C12-C13-C14-N15 62°; C14-N15-O16-H38 176°; O1-S2-C18-C19 -139° | 2.5 |
| 4 | O1-S2-N4-C5 11°; S2-N4-C5-C6 75°; C12-C13-C14-N15 -67°; C14-N15-O16-H38 179°; O1-S2-C18-C19 173° | 6.8 |
| 5 | O1-S2-N4-C5 179°; S2-N4-C5-C6 89°; C12-C13-C14-N15 -67°; C14-N15-O16-H38 179°; O1-S2-C18-C19 147° | 7.3 |

C1C[C@H]2CCOCS[C@@H]2CCN1

| conformer | shape | ΔE (kJ/mol) |
| --- | --- | --- |
| 1 | differs in other angles | 0.0 |
| 2 | differs in other angles | 1.4 |
| 3 | differs in other angles | 3.3 |
| 4 | differs in other angles | 6.5 |
| 5 | differs in other angles | 12.3 |

C=C[C@H](C[C@@H](C=C)B(O)O)OC

| conformer | shape | ΔE (kJ/mol) |
| --- | --- | --- |
| 1 | C1-C2-C3-C4 -118°; C2-C3-C4-C5 -167°; C3-C4-C5-C6 -56°; C4-C5-C6-C7 -131°; C4-C5-B8-O9 46° | 0.0 |
| 2 | C1-C2-C3-C4 -111°; C2-C3-C4-C5 -40°; C3-C4-C5-C6 175°; C4-C5-C6-C7 -115°; C4-C5-B8-O9 11°; hydrogen bond O9-H···O11 1.73 Å | 2.0 |
| 3 | C1-C2-C3-C4 -107°; C2-C3-C4-C5 69°; C3-C4-C5-C6 64°; C4-C5-C6-C7 -138°; C4-C5-B8-O9 -153° | 8.3 |

O=C(O)C[C@H]1CCC=C1[C@H]1CO1

| conformer | shape | ΔE (kJ/mol) |
| --- | --- | --- |
| 1 | O1-C2-O3-H13 -179°; O1-C2-C4-C5 98°; C2-C4-C5-C6 -52°; C8-C9-C10-C11 46°; hydrogen bond O3-H···O12 1.76 Å | 0.0 |
| 2 | O1-C2-O3-H13 1°; O1-C2-C4-C5 11°; C2-C4-C5-C6 68°; C8-C9-C10-C11 39° | 1.5 |
| 3 | O1-C2-O3-H13 -1°; O1-C2-C4-C5 -17°; C2-C4-C5-C6 167°; C8-C9-C10-C11 -74° | 1.9 |
| 4 | O1-C2-O3-H13 2°; O1-C2-C4-C5 -24°; C2-C4-C5-C6 169°; C8-C9-C10-C11 26° | 3.1 |

CC(C)c1cc(Cc2ccncc2)cc(C(F)F)c1

| conformer | shape | ΔE (kJ/mol) |
| --- | --- | --- |
| 1 | C1-C2-C4-C5 62°; C5-C6-C7-C8 -61°; C6-C7-C8-C9 -52°; C14-C15-C16-F17 -151° | 0.0 |
| 2 | C1-C2-C4-C5 119°; C5-C6-C7-C8 -57°; C6-C7-C8-C9 -55°; C14-C15-C16-F17 -148° | 0.0 |
| 3 | C1-C2-C4-C5 -119°; C5-C6-C7-C8 -68°; C6-C7-C8-C9 -48°; C14-C15-C16-F17 -145° | 0.0 |
| 4 | C1-C2-C4-C5 -122°; C5-C6-C7-C8 -65°; C6-C7-C8-C9 -58°; C14-C15-C16-F17 148° | 0.4 |
| 5 | C1-C2-C4-C5 60°; C5-C6-C7-C8 -118°; C6-C7-C8-C9 53°; C14-C15-C16-F17 145° | 0.5 |

CCO[C@]1(OCCCc2ccnc3c2CS[C@H]2CCCC[C@H]32)CO1

| conformer | shape | ΔE (kJ/mol) |
| --- | --- | --- |
| 1 | C1-C2-O3-C4 -179°; C2-O3-C4-O5 -66°; O3-C4-O5-C6 -54°; C4-O5-C6-C7 -159°; O5-C6-C7-C8 -56°; S16 on C17 equatorial; C13 on C22 equatorial | 0.0 |
| 2 | C1-C2-O3-C4 -60°; C2-O3-C4-O5 -45°; O3-C4-O5-C6 -175°; C4-O5-C6-C7 -158°; O5-C6-C7-C8 -64°; S16 on C17 equatorial; C13 on C22 equatorial | 5.0 |
| 3 | C1-C2-O3-C4 169°; C2-O3-C4-O5 177°; O3-C4-O5-C6 63°; C4-O5-C6-C7 167°; O5-C6-C7-C8 -62°; S16 on C17 equatorial; C13 on C22 equatorial | 6.5 |
| 4 | C1-C2-O3-C4 -94°; C2-O3-C4-O5 71°; O3-C4-O5-C6 59°; C4-O5-C6-C7 73°; O5-C6-C7-C8 53°; S16 on C17 equatorial; C13 on C22 equatorial | 7.7 |
| 5 | C1-C2-O3-C4 -96°; C2-O3-C4-O5 -66°; O3-C4-O5-C6 -49°; C4-O5-C6-C7 -68°; O5-C6-C7-C8 87°; S16 on C17 equatorial; C13 on C22 equatorial | 18.1 |